Deprotonation enthalpies, calculated (gas phase, 298.15 K, ±0.5 kcal/mol):

**CC(=O)C1CC(=O)N(C2CC2)C1**

ion formed,atom,deprotonation enthalpy (kcal/mol)
[CH2-]C(=O)C1CC(=O)N(C2CC2)C1,C,356.0
CC(=O)[C-]1CC(=O)N(C2CC2)C1,C,356.8
CC(=O)C1[CH-]C(=O)N(C2CC2)C1,C,363.2

**CC(=O)C1CC(=O)N(CN)C1**

ion formed,atom,deprotonation enthalpy (kcal/mol)
[CH2-]C(=O)C1CC(=O)N(CN)C1,C,353.8
CC(=O)[C-]1CC(=O)N(CN)C1,C,354.6
CC(=O)C1[CH-]C(=O)N(CN)C1,C,363.6
CC(=O)C1CC(=O)N(C[NH-])C1,N,373.8

**CC(=O)C1CC(=O)N(N)C1**

ion formed,atom,deprotonation enthalpy (kcal/mol)
[CH2-]C(=O)C1CC(=O)N(N)C1,C,355.3
CC(=O)[C-]1CC(=O)N(N)C1,C,355.7
CC(=O)C1[CH-]C(=O)N(N)C1,C,360.4
CC(=O)C1CC(=O)N([NH-])C1,N,366.1

**CC(=O)C1CC(=O)N(O)C1**

ion formed,atom,deprotonation enthalpy (kcal/mol)
CC(=O)C1CC(=O)N([O-])C1,O,348.7
[CH2-]C(=O)C1CC(=O)N(O)C1,C,352.1
CC(=O)[C-]1CC(=O)N(O)C1,C,352.5
CC(=O)C1[CH-]C(=O)N(O)C1,C,353.5

**CC(=O)C1CC(=O)N(S(C)(=O)=O)C1**

ion formed,atom,deprotonation enthalpy (kcal/mol)
[CH2-]C(=O)C1CC(=O)N(S(C)(=O)=O)C1,C,345.9
CC(=O)C1[CH-]C(=O)N(S(C)(=O)=O)C1,C,346.3
CC(=O)[C-]1CC(=O)N(S(C)(=O)=O)C1,C,349.3
[CH2-]S(=O)(=O)N1CC(C(C)=O)CC1=O,C,353.9

**CC(=O)C1CC(=O)N(S)C1**

ion formed,atom,deprotonation enthalpy (kcal/mol)
CC(=O)C1CC(=O)N([S-])C1,S,333.5
[CH2-]C(=O)C1CC(=O)N(S)C1,C,352.4
CC(=O)[C-]1CC(=O)N(S)C1,C,353.6
CC(=O)C1[CH-]C(=O)N(S)C1,C,357.1

**CC(=O)C1CNC(=O)C1**

ion formed,atom,deprotonation enthalpy (kcal/mol)
CC(=O)C1C[N-]C(=O)C1,N,352.8
[CH2-]C(=O)C1CNC(=O)C1,C,355.7
CC(=O)[C-]1CNC(=O)C1,C,356.3
CC(=O)C1[CH-]C(=O)NC1,C,365.0

**CC(=O)N1CC(C(=O)O)CC1=O**

ion formed,atom,deprotonation enthalpy (kcal/mol)
CC(=O)N1CC(C(=O)[O-])CC1=O,O,331.7
CC(=O)N1CC(C(=O)O)[CH-]C1=O,C,344.8
CC(=O)N1C[C-](C(=O)O)CC1=O,C,353.5
[CH2-]C(=O)N1CC(C(=O)O)CC1=O,C,359.0

**CC(=O)N1CC(C(F)(F)F)CC1=O**

ion formed,atom,deprotonation enthalpy (kcal/mol)
CC(=O)N1CC(C(F)(F)F)[CH-]C1=O,C,348.9
[CH2-]C(=O)N1CC(C(F)(F)F)CC1=O,C,359.5

**CC(=O)N1CC(C)CC1=O**

ion formed,atom,deprotonation enthalpy (kcal/mol)
CC(=O)N1CC(C)[CH-]C1=O,C,359.6
[CH2-]C(=O)N1CC(C)CC1=O,C,366.3

**CC(=O)N1CC(C2CC2)CC1=O**

ion formed,atom,deprotonation enthalpy (kcal/mol)
CC(=O)N1CC(C2CC2)[CH-]C1=O,C,358.4
[CH2-]C(=O)N1CC(C2CC2)CC1=O,C,365.7

**CC(=O)N1CC(C=O)CC1=O**

ion formed,atom,deprotonation enthalpy (kcal/mol)
CC(=O)N1CC(C=O)[CH-]C1=O,C,348.3
CC(=O)N1C[C-](C=O)CC1=O,C,349.2
[CH2-]C(=O)N1CC(C=O)CC1=O,C,360.2